**Computed conformers (isolated molecules, atoms numbered as in the SMILES, hydrogens last, machine-learned potential, ±0.1 kcal/mol)**

C=C[C@H]1CCC[C@@H](N)C1

{"conformer": "1", "shape": "C1-C2-C3-C4 118°; C6-C7-N8-H21 -61°; C2 on C3 equatorial; N8 on C7 equatorial", "delta_e_kcal_per_mol": 0.00}
{"conformer": "2", "shape": "C1-C2-C3-C4 119°; C6-C7-N8-H21 179°; C2 on C3 equatorial; N8 on C7 equatorial", "delta_e_kcal_per_mol": 0.22}
{"conformer": "3", "shape": "C1-C2-C3-C4 -120°; C6-C7-N8-H21 180°; C2 on C3 equatorial; N8 on C7 equatorial", "delta_e_kcal_per_mol": 0.56}
{"conformer": "4", "shape": "C1-C2-C3-C4 121°; C6-C7-N8-H21 -179°", "delta_e_kcal_per_mol": 6.70}
{"conformer": "5", "shape": "C1-C2-C3-C4 122°; C6-C7-N8-H21 -54°", "delta_e_kcal_per_mol": 6.71}

C=C[C@H]1CCC[C@@H](NC(C)=O)C1

{"conformer": "1", "shape": "C1-C2-C3-C4 118°; C6-C7-N8-C9 -79°; C7-N8-C9-C10 177°; C2 on C3 equatorial; N8 on C7 equatorial", "delta_e_kcal_per_mol": 0.00}
{"conformer": "2", "shape": "C1-C2-C3-C4 119°; C6-C7-N8-C9 -156°; C7-N8-C9-C10 -176°; C2 on C3 equatorial; N8 on C7 equatorial", "delta_e_kcal_per_mol": 0.06}
{"conformer": "3", "shape": "C1-C2-C3-C4 -2°; C6-C7-N8-C9 -158°; C7-N8-C9-C10 -176°; C2 on C3 equatorial; N8 on C7 equatorial", "delta_e_kcal_per_mol": 0.20}
{"conformer": "4", "shape": "C1-C2-C3-C4 -124°; C6-C7-N8-C9 -156°; C7-N8-C9-C10 -175°; C2 on C3 equatorial; N8 on C7 equatorial", "delta_e_kcal_per_mol": 0.33}
{"conformer": "5", "shape": "C1-C2-C3-C4 -2°; C6-C7-N8-C9 -79°; C7-N8-C9-C10 177°; C2 on C3 equatorial; N8 on C7 equatorial", "delta_e_kcal_per_mol": 0.62}

C=C[C@H]1CCC[C@H](ON=O)C1

{"conformer": "1", "shape": "C1-C2-C3-C4 119°; C6-C7-O8-N9 88°; C7-O8-N9-O10 -178°; C2 on C3 equatorial; O8 on C7 axial", "delta_e_kcal_per_mol": 0.00}
{"conformer": "2", "shape": "C1-C2-C3-C4 121°; C6-C7-O8-N9 151°; C7-O8-N9-O10 178°; C2 on C3 equatorial; O8 on C7 axial", "delta_e_kcal_per_mol": 0.01}
{"conformer": "3", "shape": "C1-C2-C3-C4 -135°; C6-C7-O8-N9 89°; C7-O8-N9-O10 -178°; C2 on C3 axial; O8 on C7 equatorial", "delta_e_kcal_per_mol": 1.21}
{"conformer": "4", "shape": "C1-C2-C3-C4 11°; C6-C7-O8-N9 150°; C7-O8-N9-O10 178°; C2 on C3 axial; O8 on C7 equatorial", "delta_e_kcal_per_mol": 1.41}
{"conformer": "5", "shape": "C1-C2-C3-C4 120°; C6-C7-O8-N9 88°; C7-O8-N9-O10 -178°; C2 on C3 axial; O8 on C7 equatorial", "delta_e_kcal_per_mol": 1.50}

C=C[C@H]1CCC[C@@H](ON=O)C1

{"conformer": "1", "shape": "C1-C2-C3-C4 118°; C6-C7-O8-N9 -148°; C7-O8-N9-O10 -178°; C2 on C3 equatorial; O8 on C7 equatorial", "delta_e_kcal_per_mol": 0.00}
{"conformer": "2", "shape": "C1-C2-C3-C4 119°; C6-C7-O8-N9 -88°; C7-O8-N9-O10 177°; C2 on C3 equatorial; O8 on C7 equatorial", "delta_e_kcal_per_mol": 0.01}
{"conformer": "3", "shape": "C1-C2-C3-C4 -121°; C6-C7-O8-N9 -88°; C7-O8-N9-O10 178°; C2 on C3 equatorial; O8 on C7 equatorial", "delta_e_kcal_per_mol": 0.26}
{"conformer": "4", "shape": "C1-C2-C3-C4 -121°; C6-C7-O8-N9 -150°; C7-O8-N9-O10 -177°; C2 on C3 equatorial; O8 on C7 equatorial", "delta_e_kcal_per_mol": 0.28}
{"conformer": "5", "shape": "C1-C2-C3-C4 -1°; C6-C7-O8-N9 -88°; C7-O8-N9-O10 178°; C2 on C3 equatorial; O8 on C7 equatorial", "delta_e_kcal_per_mol": 0.41}